Conformers of COC(=O)c1cc(C(F)(F)F)c2cncnc2c1, computed (gas phase, atoms numbered as in the SMILES, hydrogens last, from a machine-learned potential, ±0.1 kcal/mol)

| conformer | shape | energy above the lowest (kcal/mol) |
| --- | --- | --- |
| 1 | C1-O2-C3-O4 0°; O2-C3-C5-C6 179°; C6-C7-C8-F9 120° | 0.00 |
| 2 | C1-O2-C3-O4 0°; O2-C3-C5-C6 0°; C6-C7-C8-F9 -121° | 0.35 |